# Isomers of C11H19N3O3S3, computed (isolated molecules, 298.15 K, ±0.013 eV)

| isomer | enthalpy above the lowest of these (eV) |
| --- | --- |
| CS(=O)(=O)[C@H]1C[C@H](SCc2cnc(NO)s2)CCCN1 | 0.000 |
| CS(=O)(=O)[C@H]1C[C@@H](SCc2cnc(NO)s2)CCCN1 | 0.024 |